Conformers (calculated, isolated molecules, atoms numbered as in the SMILES, hydrogens last, machine-learned potential, ±0.004 eV)

Nc1cncnc1NCO[C@H]1CCCN[C@@H]1/C=C/c1cc[nH]c1:

conformer,shape,relative energy (eV)
1,H24-N1-C2-C3 -134°; N6-C7-N8-C9 -10°; C7-N8-C9-O10 -166°; N8-C9-O10-C11 82°; C9-O10-C11-C12 104°; O10 on C11 equatorial; C17 on C16 equatorial,0.000
2,H24-N1-C2-C3 164°; N6-C7-N8-C9 -131°; C7-N8-C9-O10 -98°; N8-C9-O10-C11 -65°; C9-O10-C11-C12 137°; O10 on C11 equatorial; C17 on C16 equatorial; hydrogen bond N1-H···O10 1.92 Å,0.087
3,H24-N1-C2-C3 -114°; N6-C7-N8-C9 17°; C7-N8-C9-O10 109°; N8-C9-O10-C11 -100°; C9-O10-C11-C12 -70°; O10 on C11 equatorial; C17 on C16 equatorial,0.101
4,H24-N1-C2-C3 -117°; N6-C7-N8-C9 18°; C7-N8-C9-O10 80°; N8-C9-O10-C11 -165°; C9-O10-C11-C12 88°; O10 on C11 equatorial; C17 on C16 equatorial,0.116
5,H24-N1-C2-C3 -145°; N6-C7-N8-C9 -122°; C7-N8-C9-O10 73°; N8-C9-O10-C11 -82°; C9-O10-C11-C12 132°; O10 on C11 equatorial; C17 on C16 equatorial,0.144

Nc1cncnc1NCO[C@H]1CCCN[C@@H]1/C=C\c1cc[nH]c1:

conformer,shape,relative energy (eV)
1,H24-N1-C2-C3 -3°; N6-C7-N8-C9 -9°; C7-N8-C9-O10 -99°; N8-C9-O10-C11 74°; C9-O10-C11-C12 89°; O10 on C11 equatorial; C17 on C16 equatorial,0.000
2,H24-N1-C2-C3 -10°; N6-C7-N8-C9 -22°; C7-N8-C9-O10 -64°; N8-C9-O10-C11 -72°; C9-O10-C11-C12 -69°; O10 on C11 axial; C17 on C16 axial; hydrogen bond N8-H···N15 2.03 Å,0.087
3,H24-N1-C2-C3 126°; N6-C7-N8-C9 17°; C7-N8-C9-O10 74°; N8-C9-O10-C11 -163°; C9-O10-C11-C12 81°; O10 on C11 axial; C17 on C16 axial,0.128
4,H24-N1-C2-C3 15°; N6-C7-N8-C9 -22°; C7-N8-C9-O10 -76°; N8-C9-O10-C11 -72°; C9-O10-C11-C12 -50°; O10 on C11 axial; C17 on C16 axial; hydrogen bond N8-H···N15 2.12 Å,0.165
5,H24-N1-C2-C3 -125°; N6-C7-N8-C9 -20°; C7-N8-C9-O10 -75°; N8-C9-O10-C11 160°; C9-O10-C11-C12 160°; O10 on C11 axial; C17 on C16 axial,0.194